Calculated conformers (gas phase, atoms numbered as in the SMILES, hydrogens last, ±0.1 kcal/mol):

CC(=O)[C@H]1c2c[nH]cc2[C@H](C#N)C[C@@H]1[C@@H](C)[P@](C)CC(C)(C)C

conformer	shape	energy above the lowest (kcal/mol)
1	C1-C2-C4-C5 48°; C13-C14-C15-C16 61°; C14-C15-P17-C18 -92°; C15-P17-C19-C20 -96°; P17-C19-C20-C21 -63°	0.00
2	C1-C2-C4-C5 84°; C13-C14-C15-C16 51°; C14-C15-P17-C18 -80°; C15-P17-C19-C20 -155°; P17-C19-C20-C21 -57°	0.19
3	C1-C2-C4-C5 -71°; C13-C14-C15-C16 175°; C14-C15-P17-C18 -162°; C15-P17-C19-C20 -156°; P17-C19-C20-C21 66°	2.02
4	C1-C2-C4-C5 -67°; C13-C14-C15-C16 36°; C14-C15-P17-C18 -93°; C15-P17-C19-C20 -97°; P17-C19-C20-C21 179°	2.38
5	C1-C2-C4-C5 90°; C13-C14-C15-C16 -43°; C14-C15-P17-C18 45°; C15-P17-C19-C20 -161°; P17-C19-C20-C21 -175°	2.64

CC(=O)[C@H]1c2c[nH]cc2[C@H](C#N)C[C@@H]1[C@@H](C)[P@@](C)CC(C)(C)C

conformer	shape	energy above the lowest (kcal/mol)
1	C1-C2-C4-C5 85°; C13-C14-C15-C16 52°; C14-C15-P17-C18 173°; C15-P17-C19-C20 168°; P17-C19-C20-C21 58°	0.00
2	C1-C2-C4-C5 90°; C13-C14-C15-C16 -47°; C14-C15-P17-C18 72°; C15-P17-C19-C20 160°; P17-C19-C20-C21 56°	0.88
3	C1-C2-C4-C5 -45°; C13-C14-C15-C16 -37°; C14-C15-P17-C18 -38°; C15-P17-C19-C20 103°; P17-C19-C20-C21 -174°	1.25
4	C1-C2-C4-C5 94°; C13-C14-C15-C16 -39°; C14-C15-P17-C18 -40°; C15-P17-C19-C20 100°; P17-C19-C20-C21 -55°	1.26
5	C1-C2-C4-C5 -52°; C13-C14-C15-C16 -37°; C14-C15-P17-C18 -44°; C15-P17-C19-C20 156°; P17-C19-C20-C21 176°	1.62

CC(=O)[C@H]1c2csnc2CC[C@H]1CCc1cncc2c[nH]cc12

conformer	shape	energy above the lowest (kcal/mol)
1	C1-C2-C4-C5 -56°; C11-C12-C13-C14 -170°; C12-C13-C14-C15 180°; C13-C14-C15-C16 -96°	0.00
2	C1-C2-C4-C5 -60°; C11-C12-C13-C14 -177°; C12-C13-C14-C15 53°; C13-C14-C15-C16 61°	1.03
3	C1-C2-C4-C5 -55°; C11-C12-C13-C14 -174°; C12-C13-C14-C15 53°; C13-C14-C15-C16 -115°	1.14
4	C1-C2-C4-C5 -20°; C11-C12-C13-C14 -176°; C12-C13-C14-C15 48°; C13-C14-C15-C16 -118°	1.42
5	C1-C2-C4-C5 -33°; C11-C12-C13-C14 -66°; C12-C13-C14-C15 -51°; C13-C14-C15-C16 115°	1.82

CC(=O)[C@H]1c2csnc2CC[C@@H]1CCc1cncc2c[nH]cc12

conformer	shape	energy above the lowest (kcal/mol)
1	C1-C2-C4-C5 -67°; C11-C12-C13-C14 -57°; C12-C13-C14-C15 -173°; C13-C14-C15-C16 -104°	0.00
2	C1-C2-C4-C5 -76°; C11-C12-C13-C14 75°; C12-C13-C14-C15 61°; C13-C14-C15-C16 80°	0.07
3	C1-C2-C4-C5 152°; C11-C12-C13-C14 163°; C12-C13-C14-C15 64°; C13-C14-C15-C16 -117°	0.45
4	C1-C2-C4-C5 50°; C11-C12-C13-C14 56°; C12-C13-C14-C15 179°; C13-C14-C15-C16 -111°	2.19
5	C1-C2-C4-C5 58°; C11-C12-C13-C14 177°; C12-C13-C14-C15 -47°; C13-C14-C15-C16 118°	2.40

CC(=O)[C@H]1c2nnc([Si](C)(C)CCN)nc2CC[C@]1(C)C(=O)O

conformer	shape	energy above the lowest (kcal/mol)
1	C1-C2-C4-C5 95°; N7-C8-Si9-C10 -24°; C8-Si9-C12-C13 158°; Si9-C12-C13-N14 54°; C12-C13-N14-H38 65°	0.00
2	C1-C2-C4-C5 113°; N7-C8-Si9-C10 -83°; C8-Si9-C12-C13 -178°; Si9-C12-C13-N14 179°; C12-C13-N14-H38 58°	0.20
3	C1-C2-C4-C5 -21°; N7-C8-Si9-C10 -28°; C8-Si9-C12-C13 -74°; Si9-C12-C13-N14 64°; C12-C13-N14-H38 -71°	0.49
4	C1-C2-C4-C5 95°; N7-C8-Si9-C10 158°; C8-Si9-C12-C13 -159°; Si9-C12-C13-N14 -61°; C12-C13-N14-H38 -171°	0.74

CC(=O)[C@H]1c2nnc([Si](C)(C)CCN)nc2CC[C@@]1(C)C(=O)O

conformer	shape	energy above the lowest (kcal/mol)
1	C1-C2-C4-C5 91°; N7-C8-Si9-C10 13°; C8-Si9-C12-C13 160°; Si9-C12-C13-N14 54°; C12-C13-N14-H38 -179°	0.00
2	C1-C2-C4-C5 93°; N7-C8-Si9-C10 166°; C8-Si9-C12-C13 -179°; Si9-C12-C13-N14 179°; C12-C13-N14-H38 -58°	0.91
3	C1-C2-C4-C5 60°; N7-C8-Si9-C10 -121°; C8-Si9-C12-C13 156°; Si9-C12-C13-N14 53°; C12-C13-N14-H38 64°	2.41
4	C1-C2-C4-C5 82°; N7-C8-Si9-C10 11°; C8-Si9-C12-C13 -34°; Si9-C12-C13-N14 -49°; C12-C13-N14-H38 -71°	2.41
5	C1-C2-C4-C5 81°; N7-C8-Si9-C10 -155°; C8-Si9-C12-C13 76°; Si9-C12-C13-N14 178°; C12-C13-N14-H38 62°	3.27